## Conformers of C[Si](C)(C)/C=C/OCC#N, computed (gas phase, atoms numbered as in the SMILES, hydrogens last, ±0.1 kcal/mol)

conformer: shape | relative energy (kcal/mol)
- 1: C1-Si2-C5-C6 120°; C5-C6-O7-C8 -2°; C6-O7-C8-C9 72° | 0.00
- 2: C1-Si2-C5-C6 -61°; C5-C6-O7-C8 0°; C6-O7-C8-C9 -180° | 2.03
- 3: C1-Si2-C5-C6 -118°; C5-C6-O7-C8 -179°; C6-O7-C8-C9 67° | 2.10
- 4: C1-Si2-C5-C6 119°; C5-C6-O7-C8 173°; C6-O7-C8-C9 -68° | 2.11
- 5: C1-Si2-C5-C6 0°; C5-C6-O7-C8 -169°; C6-O7-C8-C9 -171° | 3.38